## Heats of reaction (calculated, isolated molecules, 298.15 K, machine-learned potential, ±2 kJ/mol)

| reaction | ΔH (kJ/mol) | ΔG (kJ/mol) |
| --- | --- | --- |
| CP(C)C(CCC(=O)O)C(=O)O + chlorine (ClCl) -> CP(C)C(Cl)(CCC(=O)O)C(=O)O + hydrogen chloride (Cl) | -107 | -105 |
| CP(C)C(CCC(=O)O)C(=O)O + methane (C) -> CCCC(=O)O + CP(C)CC(=O)O | 12 | 0 |
| CS(=O)CC(O)CO + chlorine (ClCl) -> O=S(CCl)CC(O)CO + hydrogen chloride (Cl) | -99 | -99 |
| CS(=O)CC(O)CO + methane (C) -> CC(O)CS(C)=O + methanol (CO) | 31 | 20 |
| NCC=CF + hydrogen ([H][H]) -> NCCCF | -125 | -87 |
| NCC=CF + chlorine (ClCl) -> NC(Cl)C=CF + hydrogen chloride (Cl) | -143 | -139 |